## Proton affinities (computed, isolated molecules, 298.15 K, machine-learned potential, ±1.9 kJ/mol)

### OCC(O)CCF

ion formed: atom | proton affinity (kJ/mol)
- OCC([OH2+])CCF: O | 839
- OC(C[OH2+])CCF: O | 834

### NC(=O)C(Cl)CCO

- NC(=[OH+])C(Cl)CCO: O | 904

### FC(F)c1ccno1

- FC(F)c1cc[nH+]o1: N | 822

### NCCBS

- [NH3+]CCBS: N | 928

### O=CC=COO

- OOC=CC=[OH+]: O | 856

### C[Si](C)(C)C(O)CS

- C[Si](C)(C)C([OH2+])CS: O | 834
- C[Si](C)(C)C(O)C[SH2+]: S | 829